# Vibrations (computed, gas phase, harmonic)

## C#C/C=C/CO[C@H](C=C)c1ccccc1, C14H14O

Frequencies (harmonic, cm-1): 20, 38, 51, 79, 91, 119, 153, 170, 198, 219, 273, 328, 356, 397, 410, 414, 482, 519, 568, 581, 616, 627, 627, 654, 690, 713, 777, 826, 858, 864, 932, 940, 947, 963, 989, 992, 1003, 1008, 1018, 1020, 1045, 1050, 1097, 1105, 1122, 1161, 1173, 1195, 1226, 1268, 1289, 1309, 1320, 1335, 1345, 1363, 1382, 1404, 1447, 1489, 1499, 1530, 1635, 1651, 1682, 1693, 2159, 2989, 3023, 3094, 3154, 3156, 3168, 3169, 3170, 3179, 3188, 3197, 3207, 3256, 3462
Zero-point energy: 6.442 eV
Entropy at 298.15 K (vibrations below 60 cm^-1 counted as 60): 507.9 J/(mol K)
Rotational constants (GHz): 0.730, 0.423, 0.312

## C#C/C=C\CO[C@H](C=C)c1ccncc1, C13H13NO

Frequencies (harmonic, cm-1): 13, 22, 48, 75, 80, 128, 140, 191, 213, 249, 271, 324, 354, 383, 388, 426, 530, 541, 588, 608, 635, 652, 666, 675, 691, 761, 771, 826, 872, 889, 918, 948, 952, 978, 986, 994, 1004, 1008, 1013, 1023, 1088, 1098, 1102, 1110, 1158, 1227, 1240, 1243, 1254, 1306, 1311, 1326, 1363, 1375, 1393, 1434, 1444, 1446, 1504, 1528, 1614, 1645, 1666, 1693, 2158, 2989, 3040, 3102, 3157, 3167, 3169, 3170, 3174, 3187, 3188, 3201, 3257, 3459
Zero-point energy: 6.126 eV
Entropy at 298.15 K (vibrations below 60 cm^-1 counted as 60): 503.5 J/(mol K)
Rotational constants (GHz): 0.683, 0.562, 0.362

## C#CC[C@H](C=C)OC/C=C/C(=O)OC, C11H14O3

Frequencies (harmonic, cm-1): 28, 36, 52, 71, 86, 105, 124, 155, 163, 188, 207, 220, 272, 293, 326, 332, 344, 410, 477, 495, 541, 610, 653, 660, 680, 696, 760, 830, 863, 880, 938, 954, 962, 966, 1015, 1021, 1029, 1077, 1089, 1103, 1157, 1168, 1186, 1220, 1250, 1276, 1298, 1309, 1315, 1319, 1323, 1361, 1387, 1414, 1466, 1470, 1480, 1489, 1496, 1509, 1692, 1700, 1779, 2180, 3010, 3021, 3052, 3064, 3069, 3099, 3141, 3145, 3155, 3173, 3176, 3214, 3236, 3459
Zero-point energy: 6.197 eV
Entropy at 298.15 K (vibrations below 60 cm^-1 counted as 60): 530.2 J/(mol K)
Rotational constants (GHz): 1.007, 0.364, 0.298

## C#CC[C@H](C=C)OC/C=C/C(C)=O, C11H14O2

Frequencies (harmonic, cm-1): 14, 31, 42, 69, 85, 107, 140, 151, 159, 194, 254, 274, 329, 337, 353, 377, 431, 482, 520, 544, 561, 616, 639, 653, 693, 806, 825, 854, 940, 956, 963, 995, 1006, 1017, 1020, 1049, 1051, 1089, 1118, 1142, 1168, 1240, 1268, 1284, 1300, 1314, 1319, 1326, 1366, 1389, 1397, 1401, 1467, 1470, 1479, 1488, 1499, 1692, 1695, 1739, 2177, 3021, 3027, 3047, 3053, 3095, 3100, 3118, 3140, 3156, 3164, 3166, 3170, 3236, 3462
Zero-point energy: 6.033 eV
Entropy at 298.15 K (vibrations below 60 cm^-1 counted as 60): 514.5 J/(mol K)
Rotational constants (GHz): 0.956, 0.464, 0.370

## C#CC[C@H](C=C)OC/C=C/CN, C10H15NO

Frequencies (harmonic, cm-1): 22, 40, 58, 74, 95, 118, 160, 195, 220, 257, 278, 309, 328, 337, 369, 404, 457, 552, 619, 627, 636, 652, 666, 756, 844, 876, 914, 936, 941, 953, 979, 1000, 1003, 1022, 1026, 1072, 1099, 1121, 1154, 1168, 1186, 1241, 1276, 1293, 1314, 1320, 1333, 1375, 1381, 1393, 1396, 1414, 1443, 1468, 1485, 1504, 1669, 1692, 1725, 2175, 3008, 3019, 3032, 3052, 3065, 3093, 3100, 3124, 3146, 3159, 3163, 3250, 3461, 3496, 3581
Zero-point energy: 6.272 eV
Entropy at 298.15 K (vibrations below 60 cm^-1 counted as 60): 493.5 J/(mol K)
Rotational constants (GHz): 1.180, 0.576, 0.436

## C#CC[C@H](C=C)OC/C=C/Cl, C9H11ClO

Frequencies (harmonic, cm-1): 26, 36, 71, 75, 118, 130, 181, 226, 269, 297, 324, 335, 369, 420, 495, 502, 558, 644, 656, 703, 797, 836, 853, 940, 953, 962, 963, 996, 1019, 1031, 1096, 1115, 1139, 1154, 1242, 1251, 1301, 1308, 1313, 1328, 1359, 1376, 1402, 1465, 1484, 1499, 1677, 1693, 2180, 3024, 3030, 3055, 3102, 3102, 3140, 3151, 3181, 3204, 3236, 3465
Zero-point energy: 4.764 eV
Entropy at 298.15 K (vibrations below 60 cm^-1 counted as 60): 470.6 J/(mol K)
Rotational constants (GHz): 1.382, 0.432, 0.403